Conformers, calculated (gas phase, atoms numbered as in the SMILES, hydrogens last, ±0.1 kcal/mol):

CC(C)/C=C\C#N:

conformer	shape	relative energy (kcal/mol)
1	C1-C2-C4-C5 -119°	0.00
2	C1-C2-C4-C5 62°	2.53
3	C1-C2-C4-C5 6°	2.56

C/N=C(/CCc1ccccc1)[C@H]1CO1:

conformer	shape	relative energy (kcal/mol)
1	N2-C3-C4-C5 -53°; C3-C4-C5-C6 -65°; C4-C5-C6-C7 -82°; N2-C3-C12-C13 123°	0.00
2	N2-C3-C4-C5 116°; C3-C4-C5-C6 -50°; C4-C5-C6-C7 108°; N2-C3-C12-C13 103°	1.03
3	N2-C3-C4-C5 57°; C3-C4-C5-C6 62°; C4-C5-C6-C7 -95°; N2-C3-C12-C13 -106°	1.45
4	N2-C3-C4-C5 85°; C3-C4-C5-C6 52°; C4-C5-C6-C7 -105°; N2-C3-C12-C13 83°	1.71
5	N2-C3-C4-C5 -99°; C3-C4-C5-C6 -62°; C4-C5-C6-C7 -74°; N2-C3-C12-C13 -144°	2.70